Conformers of NCc1ccc(C2CC2)nn1 (computed, gas phase, atoms numbered as in the SMILES, hydrogens last, ±0.004 eV)

| conformer | shape | energy above the lowest (eV) |
| --- | --- | --- |
| 1 | H12-N1-C2-C3 -72°; N1-C2-C3-C4 -42°; C5-C6-C7-C8 -147° | 0.000 |
| 2 | H12-N1-C2-C3 55°; N1-C2-C3-C4 122°; C5-C6-C7-C8 -146° | 0.012 |
| 3 | H12-N1-C2-C3 64°; N1-C2-C3-C4 -156°; C5-C6-C7-C8 -147° | 0.016 |
| 4 | H12-N1-C2-C3 -72°; N1-C2-C3-C4 -43°; C5-C6-C7-C8 33° | 0.053 |